Geometry, calculated (isolated molecules, Å, at the energy minimum):

24
C7H12O3S2
H 2.5890 0.1974 1.7030
H -2.3309 3.1065 -0.5940
C 1.6243 0.6281 1.4841
C 0.0091 -3.5606 -0.0751
C -0.6765 -1.1178 -0.7540
C 1.1178 0.4495 0.0678
C 1.5412 1.8096 0.5715
H -1.8142 1.9697 -1.8757
H 2.4548 2.1987 0.1488
H 0.7913 2.5428 0.8191
H 0.8904 0.5860 2.2736
C -0.2773 0.0295 -0.1913
S -1.6297 1.0907 0.2936
H -1.7364 -1.3119 -0.8801
H 0.5222 -4.4861 -0.3237
H -0.5883 2.8439 -0.9008
C -1.5739 2.3887 -0.9031
O 1.7678 -2.0761 -1.3732
H 0.4134 -3.1264 0.8363
S 0.3310 -2.4174 -1.4298
O -1.3169 1.6414 1.5809
H -1.0622 -3.7311 0.0111
O -2.8630 0.3846 0.1030
H 1.8168 -0.0398 -0.5919

Structure: C[S@](=O)/C=C(\C1CC1)S(C)(=O)=O